Conformers (computed, isolated molecules, atoms numbered as in the SMILES, hydrogens last, ±0.1 kcal/mol)

C#C[C@@]1(/C=N\O)C[C@@H](N)CCC[C@@](C(=O)OC)([P@@](C)C[N+](=O)[O-])C1:

{"conformer": "1", "shape": "C2-C3-C4-N5 -57°; C4-N5-O6-H27 178°; C7-C8-N9-H31 176°; C12-C13-C14-O15 24°; C13-C14-O16-C17 -178°", "relative_energy_kcal_per_mol": 0.00}
{"conformer": "2", "shape": "C2-C3-C4-N5 88°; C4-N5-O6-H27 -179°; C7-C8-N9-H31 180°; C12-C13-C14-O15 40°; C13-C14-O16-C17 -177°", "relative_energy_kcal_per_mol": 2.72}
{"conformer": "3", "shape": "C2-C3-C4-N5 108°; C4-N5-O6-H27 -180°; C7-C8-N9-H31 -55°; C12-C13-C14-O15 -158°; C13-C14-O16-C17 179°", "relative_energy_kcal_per_mol": 3.05}
{"conformer": "4", "shape": "C2-C3-C4-N5 92°; C4-N5-O6-H27 180°; C7-C8-N9-H31 -53°; C12-C13-C14-O15 34°; C13-C14-O16-C17 -178°", "relative_energy_kcal_per_mol": 3.58}
{"conformer": "5", "shape": "C2-C3-C4-N5 176°; C4-N5-O6-H27 -179°; C7-C8-N9-H31 71°; C12-C13-C14-O15 35°; C13-C14-O16-C17 -178°", "relative_energy_kcal_per_mol": 4.65}

C=CNC(=O)CN(O)c1nnnc(B(O)OB(O)O)c1Cl:

{"conformer": "1", "shape": "C1-C2-N3-C4 -1°; C2-N3-C4-O5 2°; N3-C4-C6-N7 -139°; C4-C6-N7-O8 69°; C6-N7-O8-H28 -134°; hydrogen bond O8-H···N10 1.81 Å; hydrogen bond O15-H···O18 1.98 Å", "relative_energy_kcal_per_mol": 0.00}
{"conformer": "2", "shape": "C1-C2-N3-C4 179°; C2-N3-C4-O5 -1°; N3-C4-C6-N7 -32°; C4-C6-N7-O8 82°; C6-N7-O8-H28 -157°; hydrogen bond N3-H···O8 2.16 Å; hydrogen bond O8-H···N10 1.81 Å; hydrogen bond O15-H···N12 2.12 Å", "relative_energy_kcal_per_mol": 1.01}
{"conformer": "3", "shape": "C1-C2-N3-C4 180°; C2-N3-C4-O5 1°; N3-C4-C6-N7 -176°; C4-C6-N7-O8 -64°; C6-N7-O8-H28 82°; hydrogen bond O8-H···O5 2.06 Å; hydrogen bond O15-H···N12 2.12 Å", "relative_energy_kcal_per_mol": 1.07}
{"conformer": "4", "shape": "C1-C2-N3-C4 167°; C2-N3-C4-O5 6°; N3-C4-C6-N7 105°; C4-C6-N7-O8 88°; C6-N7-O8-H28 -95°; hydrogen bond O15-H···N12 2.14 Å", "relative_energy_kcal_per_mol": 1.41}
{"conformer": "5", "shape": "C1-C2-N3-C4 180°; C2-N3-C4-O5 179°; N3-C4-C6-N7 -166°; C4-C6-N7-O8 -65°; C6-N7-O8-H28 62°; hydrogen bond O8-H···O5 1.90 Å", "relative_energy_kcal_per_mol": 1.42}

O=Cc1ccc(Br)cn1:

{"conformer": "1", "shape": "O1-C2-C3-C4 0°", "relative_energy_kcal_per_mol": 0.00}
{"conformer": "2", "shape": "O1-C2-C3-C4 -180°", "relative_energy_kcal_per_mol": 4.37}